## Electron affinities of radicals (calculated, isolated molecules, 298.15 K, ±0.5 kcal/mol)

| radical | anion | electron affinity (kcal/mol) |
| --- | --- | --- |
| COC(=O)[CH]N(C)C=CF | COC(=O)[CH-]N(C)C=CF | 32.9 |